## Calculated bonds broken and formed (gas phase, 298.15 K, bond dissociation enthalpies in kJ/mol, ±2 kJ/mol)

CCC=C=Cc1ccc(C)cc1 + OO -> Cc1ccc(C=C=CCCO)cc1 + O; broken C-H in CCC=C=Cc1ccc(C)cc1 426.4, O-O in OO 209.5; formed C-O in Cc1ccc(C=C=CCCO)cc1 401.2, H-O in O 496.4; ΔH 635.9 - 897.6 = -261.7 kJ/mol